Calculated positions (Å), relaxed positions (Å), forces (meV/Å, ±9) and work on the way back, half of force times distance (meV), distorted molecules. Atoms in the order of the SMILES, hydrogens last

**FC(F)(F)OC1=CC1**

F1: at (1.952, 1.808, 1.455); relaxed (1.957, 1.802, 1.470); force (216, -143, 197); work (2)
C2: at (0.828, 1.259, 1.086); relaxed (0.816, 1.285, 1.068); force (-713, 792, -1292); work (26)
F3: at (0.081, 2.216, 0.465); relaxed (0.095, 2.233, 0.483); force (485, -804, 694); work (3)
F4: at (0.151, 0.845, 2.148); relaxed (0.140, 0.857, 2.125); force (343, -111, -524); work (3)
O5: at (1.130, 0.259, 0.166); relaxed (1.114, 0.269, 0.209); force (1066, 1231, 1735); work (35)
C6: at (0.077, -0.357, -0.308); relaxed (0.041, -0.368, -0.311); force (-2543, -1141, -1200); work (54)
C7: at (-1.213, -0.512, -0.446); relaxed (-1.230, -0.524, -0.430); force (581, 245, 397); work (-3)
C8: at (-0.299, -1.461, -1.218); relaxed (-0.301, -1.467, -1.222); force (97, 31, -566); work (1)
H9: at (-2.242, -0.286, -0.206); relaxed (-2.246, -0.268, -0.210); force (363, 11, -62); work (-1)
H10: at (-0.203, -2.483, -0.868); relaxed (-0.187, -2.494, -0.889); force (58, -102, -38); work (1)
H11: at (-0.216, -1.347, -2.316); relaxed (-0.201, -1.326, -2.294); force (46, -8, 659); work (8)

Sum of the work: 130 meV. Energy above the relaxed shape: 130 meV

**CC(=O)OCC(=S)OCO**

C1: at (0.708, 3.088, 1.322); relaxed (0.708, 3.088, 1.322); force (-1, 20, 5); work (0)
C2: at (0.839, 1.604, 1.196); relaxed (0.839, 1.604, 1.196); force (-109, -27, 31); work (0)
O3: at (1.850, 0.995, 0.981); relaxed (1.850, 0.995, 0.981); force (63, -8, -31); work (0)
O4: at (-0.369, 1.005, 1.358); relaxed (-0.369, 1.005, 1.358); force (46, 71, -26); work (0)
C5: at (-0.381, -0.386, 1.130); relaxed (-0.381, -0.386, 1.130); force (14, -424, 430); work (0)
C6: at (-0.494, -0.741, -0.335); relaxed (-0.494, -0.741, -0.335); force (254, -6664, 8332); work (0)
S7: at (-0.523, 0.206, -1.412); relaxed (-0.527, 0.335, -1.558); force (-254, 8419, -9260); work (1220)
O8: at (-0.565, -2.060, -0.435); relaxed (-0.565, -2.060, -0.435); force (-47, -1459, 230); work (0)
C9: at (-0.726, -2.622, -1.761); relaxed (-0.726, -2.622, -1.761); force (-57, 90, 424); work (0)
O10: at (0.419, -2.524, -2.511); relaxed (0.419, -2.524, -2.511); force (94, 34, -135); work (0)
H11: at (0.203, 3.343, 2.251); relaxed (0.203, 3.343, 2.251); force (2, -8, -11); work (0)
H12: at (0.096, 3.453, 0.499); relaxed (0.096, 3.453, 0.499); force (7, 6, 9); work (0)
H13: at (1.691, 3.542, 1.285); relaxed (1.691, 3.542, 1.285); force (1, 3, 4); work (0)
H14: at (0.521, -0.857, 1.519); relaxed (0.521, -0.857, 1.519); force (-18, 18, 38); work (0)
H15: at (-1.250, -0.782, 1.648); relaxed (-1.250, -0.782, 1.648); force (1, 18, 53); work (0)
H16: at (-0.927, -3.671, -1.576); relaxed (-0.927, -3.671, -1.576); force (0, 40, -23); work (0)
H17: at (-1.577, -2.115, -2.214); relaxed (-1.577, -2.115, -2.214); force (-22, -40, -58); work (0)
H18: at (0.488, -1.606, -2.798); relaxed (0.488, -1.606, -2.798); force (26, -91, -8); work (0)

Sum of the work: 1220 meV. Energy above the relaxed shape: 1024 meV

**C/N=C(/CCc1ccccc1)c1ccncc1**

C1: at (1.659, 1.661, 2.148); relaxed (1.659, 1.661, 2.148); force (-12, 8, -26); work (0)
N2: at (0.412, 0.919, 2.189); relaxed (0.412, 0.919, 2.189); force (13, 42, 15); work (0)
C3: at (0.269, -0.153, 1.519); relaxed (0.269, -0.153, 1.519); force (-6, -34, -27); work (0)
C4: at (-1.080, -0.845, 1.578); relaxed (-1.080, -0.845, 1.578); force (16, -3, 7); work (0)
C5: at (-2.225, 0.081, 1.151); relaxed (-2.225, 0.081, 1.151); force (-16, -23, -23); work (0)
C6: at (-2.094, 0.478, -0.293); relaxed (-2.094, 0.478, -0.293); force (7, 8, 42); work (0)
C7: at (-2.518, -0.388, -1.302); relaxed (-2.518, -0.388, -1.302); force (-6, -14, -4); work (0)
C8: at (-2.321, -0.075, -2.642); relaxed (-2.321, -0.075, -2.642); force (11, 26, -28); work (0)
C9: at (-1.693, 1.117, -2.993); relaxed (-1.693, 1.117, -2.993); force (-32, -69, 58); work (0)
C10: at (-1.274, 1.992, -1.997); relaxed (-1.274, 1.992, -1.997); force (-1695, -3272, 925); work (0)
C11: at (-1.474, 1.673, -0.657); relaxed (-1.474, 1.673, -0.657); force (-49, -71, -20); work (0)
C12: at (1.324, -0.796, 0.678); relaxed (1.324, -0.796, 0.678); force (-27, 14, -3); work (0)
C13: at (2.496, -1.288, 1.245); relaxed (2.496, -1.288, 1.245); force (4, 6, 14); work (0)
C14: at (3.437, -1.899, 0.425); relaxed (3.437, -1.899, 0.425); force (32, -27, -17); work (0)
N15: at (3.295, -2.036, -0.895); relaxed (3.295, -2.036, -0.895); force (-6, 12, 12); work (0)
C16: at (2.169, -1.556, -1.429); relaxed (2.169, -1.556, -1.429); force (2, -8, -29); work (0)
C17: at (1.158, -0.946, -0.697); relaxed (1.158, -0.946, -0.697); force (17, -6, 28); work (0)
H18: at (2.345, 1.356, 1.356); relaxed (2.345, 1.356, 1.356); force (-3, 1, 8); work (0)
H19: at (2.162, 1.558, 3.109); relaxed (2.162, 1.558, 3.109); force (7, 1, 14); work (0)
H20: at (1.420, 2.717, 2.024); relaxed (1.420, 2.717, 2.024); force (1, -14, 3); work (0)
H21: at (-1.242, -1.175, 2.606); relaxed (-1.242, -1.175, 2.606); force (-1, 0, -4); work (0)
H22: at (-1.066, -1.733, 0.945); relaxed (-1.066, -1.733, 0.945); force (-5, 2, 0); work (0)
H23: at (-3.172, -0.437, 1.307); relaxed (-3.172, -0.437, 1.307); force (0, 5, 6); work (0)
H24: at (-2.214, 0.963, 1.789); relaxed (-2.214, 0.963, 1.789); force (9, 8, 4); work (0)
H25: at (-3.004, -1.319, -1.034); relaxed (-3.004, -1.319, -1.034); force (0, 9, 1); work (0)
H26: at (-2.658, -0.756, -3.411); relaxed (-2.658, -0.756, -3.411); force (-6, -16, -5); work (0)
H27: at (-1.539, 1.363, -4.034); relaxed (-1.539, 1.363, -4.034); force (4, 6, -4); work (0)
H28: at (-0.830, 2.847, -2.242); relaxed (-0.790, 2.922, -2.263); force (1761, 3389, -964); work (172)
H29: at (-1.141, 2.352, 0.117); relaxed (-1.141, 2.352, 0.117); force (6, 7, 9); work (0)
H30: at (2.674, -1.201, 2.308); relaxed (2.674, -1.201, 2.308); force (0, -4, 6); work (0)
H31: at (4.351, -2.296, 0.849); relaxed (4.351, -2.296, 0.849); force (-7, 6, -3); work (0)
H32: at (2.068, -1.669, -2.502); relaxed (2.068, -1.669, -2.502); force (-3, 0, 14); work (0)
H33: at (0.267, -0.586, -1.195); relaxed (0.267, -0.586, -1.195); force (-16, 8, -11); work (0)

Sum of the work: 172 meV. Energy above the relaxed shape: 158 meV

**NCC[C@@H](CO)CCl**

N1: at (-0.640, -1.905, -1.096); relaxed (-0.640, -1.905, -1.096); force (35, -25, 9); work (0)
C2: at (-1.076, -1.434, 0.228); relaxed (-1.076, -1.434, 0.228); force (-89, -9, -7); work (0)
C3: at (-1.017, 0.089, 0.303); relaxed (-1.017, 0.089, 0.303); force (391, -49, 740); work (0)
C4: at (0.366, 0.649, 0.770); relaxed (0.352, 0.666, 0.685); force (-1034, 1268, -5735); work (262)
C5: at (1.508, 0.069, -0.114); relaxed (1.508, 0.069, -0.114); force (20, -36, 715); work (0)
O6: at (1.301, 0.163, -1.508); relaxed (1.301, 0.163, -1.508); force (-204, 107, 325); work (0)
C7: at (0.289, 2.173, 0.505); relaxed (0.289, 2.173, 0.505); force (86, -503, 777); work (0)
Cl8: at (1.665, 3.000, 1.297); relaxed (1.665, 3.000, 1.297); force (55, 149, 11); work (0)
H9: at (-0.460, -2.901, -1.077); relaxed (-0.460, -2.901, -1.077); force (-5, 19, -7); work (0)
H10: at (-1.385, -1.764, -1.766); relaxed (-1.385, -1.764, -1.766); force (-18, 0, -13); work (0)
H11: at (-2.088, -1.771, 0.467); relaxed (-2.088, -1.771, 0.467); force (-1, -29, -8); work (0)
H12: at (-0.411, -1.869, 0.975); relaxed (-0.411, -1.869, 0.975); force (-3, -10, 0); work (0)
H13: at (-1.326, 0.495, -0.665); relaxed (-1.326, 0.495, -0.665); force (252, 104, 68); work (0)
H14: at (-1.749, 0.440, 1.033); relaxed (-1.749, 0.440, 1.033); force (-130, -45, -19); work (0)
H15: at (0.533, 0.452, 1.744); relaxed (0.533, 0.452, 1.744); force (543, -641, 3291); work (0)
H16: at (1.661, -0.972, 0.182); relaxed (1.661, -0.972, 0.182); force (86, -63, -72); work (0)
H17: at (2.422, 0.614, 0.119); relaxed (2.422, 0.614, 0.119); force (27, -26, -51); work (0)
H18: at (0.701, -0.571, -1.711); relaxed (0.701, -0.571, -1.711); force (-23, -8, 4); work (0)
H19: at (0.331, 2.431, -0.549); relaxed (0.331, 2.431, -0.549); force (24, -268, -10); work (0)
H20: at (-0.610, 2.592, 0.950); relaxed (-0.610, 2.592, 0.950); force (-14, 66, -17); work (0)

Sum of the work: 262 meV. Energy above the relaxed shape: 246 meV